Bonds broken and formed (computed, isolated molecules, 298.15 K, bond dissociation enthalpies in kJ/mol, ±2 kJ/mol)

CC(=O)NC(c1ccccc1)[N+](=O)[O-] + ammonia (N) → N[N+](=O)[O-] + CC(=O)NCc1ccccc1; broken N-C in CC(=O)NC(c1ccccc1)[N+](=O)[O-] 188, N-H in ammonia (N) 449; formed N-N in N[N+](=O)[O-] 215, C-H in CC(=O)NCc1ccccc1 345; ΔH 637 - 560 = 77 kJ/mol

CC(=O)NCc1ccccc1 + hydrogen bromide (Br) → O=C(CBr)NCc1ccccc1 + hydrogen ([H][H]); broken C-H in CC(=O)NCc1ccccc1 412, Br-H in hydrogen bromide (Br) 365; formed C-Br in O=C(CBr)NCc1ccccc1 278, H-H in hydrogen ([H][H]) 435; ΔH 777 - 713 = 64 kJ/mol